# Enthalpies of isomers, calculated (isolated molecules, 298.15 K, from a machine-learned potential, ±0.2 kcal/mol)

## C8H11ClO

isomer: enthalpy above the lowest of these (kcal/mol)
C=CC[C@@H](C=C)O/C=C\Cl: 0.0
C=CC[C@@H](C=C)O/C=C/Cl: 1.2

## C8H13BO3

OCC[C@H]1C=C[C@H](B(O)O)C=C1: 3.3
OCC[C@H]1C=C[C@@H](B(O)O)C=C1: 0.0

## C16H27FN4O3

CC(=O)N[C@@H](C)C(C)(C)[C@H](COc1ccn(CN)c1F)NC(C)=O: 0.2
CC(=O)N[C@@H](C)C(C)(C)[C@@H](COc1ccn(CN)c1F)NC(C)=O: 0.0

## C16H24N2S

CC[C@@]1(/C=C\n2cc3c(c2)CC3)CNC[C@H](SC)C1: 3.1
CC[C@@]1(/C=C/n2cc3c(c2)CC3)CNC[C@H](SC)C1: 0.5
CC[C@@]1(/C=C/n2cc3c(c2)CC3)CNC[C@@H](SC)C1: 0.0
CC[C@@]1(/C=C\n2cc3c(c2)CC3)CNC[C@@H](SC)C1: 1.9

## C10H17NO

CC(=O)[C@@H]1C=CCC[C@H]1N(C)C: 0.0
CC(=O)[C@@H]1C=CCC[C@@H]1N(C)C: 1.3

## C9H13NSi

[SiH3][N@@]1C[C@H]1Cc1ccccc1: 0.0
[SiH3][N@@]1C[C@@H]1Cc1ccccc1: 0.0

## C9H16F3NO

CN(C)[C@H]1CC[C@H](OC(F)(F)F)CC1: 0.0
CN(C)[C@H]1CC[C@@H](OC(F)(F)F)CC1: 0.1

## C10H16N2O2

CC(=O)N[C@@H]1C=CCC[C@H]1NC(C)=O: 0.0
CC(=O)N[C@H]1C=CCC[C@H]1NC(C)=O: 0.9